Conformers, computed (isolated molecules, atoms numbered as in the SMILES, hydrogens last, ±0.004 eV)

C[S@](=O)[C@@H]1C=C[C@@H](c2ccncc2)C=C1:

conformer	shape	ΔE (eV)
1	C1-S2-C4-C5 58°; C6-C7-C8-C9 -119°	0.000
2	C1-S2-C4-C5 -63°; C6-C7-C8-C9 -118°	0.050
3	C1-S2-C4-C5 -179°; C6-C7-C8-C9 -116°	0.061

CC#CCCCS(C)(=O)=O:

conformer	shape	ΔE (eV)
1	C3-C4-C5-C6 55°; C4-C5-C6-S7 65°; C5-C6-S7-C8 -92°	0.000
2	C3-C4-C5-C6 -60°; C4-C5-C6-S7 -178°; C5-C6-S7-C8 180°	0.000
3	C3-C4-C5-C6 -62°; C4-C5-C6-S7 -179°; C5-C6-S7-C8 -70°	0.001
4	C3-C4-C5-C6 60°; C4-C5-C6-S7 -175°; C5-C6-S7-C8 -66°	0.018
5	C3-C4-C5-C6 178°; C4-C5-C6-S7 173°; C5-C6-S7-C8 64°	0.042

CC(=O)Oc1cc(S(C)(=O)=O)n[nH]1:

conformer	shape	ΔE (eV)
1	C1-C2-O4-C5 -179°; C2-O4-C5-C6 -179°; C6-C7-S8-C9 134°; hydrogen bond N13-H···O3 2.06 Å	0.000
2	C1-C2-O4-C5 -180°; C2-O4-C5-C6 5°; C6-C7-S8-C9 -122°	0.088
3	C1-C2-O4-C5 -180°; C2-O4-C5-C6 1°; C6-C7-S8-C9 180°	0.104